# Reaction enthalpies from bond strengths (computed, isolated molecules, 298.15 K, bond dissociation enthalpies in kJ/mol, ±2 kJ/mol)

C#CCCSSCC(F)F + N (ammonia) → C#CN (aminoacetylene) + CCSSCC(F)F
Broken: C-C in C#CCCSSCC(F)F 515.7, N-H in N (ammonia) 448.6
Formed: C-N in C#CN (aminoacetylene) 505.5, C-H in CCSSCC(F)F 420.4
ΔH = 964.3 - 925.9 = 38.4 kJ/mol